Conformers (calculated, isolated molecules, atoms numbered as in the SMILES, hydrogens last, ±0.1 kcal/mol):

C#CC/C=C/[C@@H]1C[C@@H]1COC

{"conformer": "1", "shape": "C2-C3-C4-C5 -1°; C4-C5-C6-C7 -25°; C7-C8-C9-O10 -151°; C8-C9-O10-C11 176°", "energy_above_the_lowest_kcal_per_mol": 0.00}
{"conformer": "2", "shape": "C2-C3-C4-C5 4°; C4-C5-C6-C7 -151°; C7-C8-C9-O10 -11°; C8-C9-O10-C11 -170°", "energy_above_the_lowest_kcal_per_mol": 0.31}
{"conformer": "3", "shape": "C2-C3-C4-C5 120°; C4-C5-C6-C7 118°; C7-C8-C9-O10 -160°; C8-C9-O10-C11 177°", "energy_above_the_lowest_kcal_per_mol": 0.60}
{"conformer": "4", "shape": "C2-C3-C4-C5 -1°; C4-C5-C6-C7 -24°; C7-C8-C9-O10 80°; C8-C9-O10-C11 179°", "energy_above_the_lowest_kcal_per_mol": 0.72}
{"conformer": "5", "shape": "C2-C3-C4-C5 0°; C4-C5-C6-C7 118°; C7-C8-C9-O10 -160°; C8-C9-O10-C11 179°", "energy_above_the_lowest_kcal_per_mol": 0.81}

C#CC/C=C/[C@@H]1C[C@H]1COC

{"conformer": "1", "shape": "C2-C3-C4-C5 1°; C4-C5-C6-C7 99°; C7-C8-C9-O10 155°; C8-C9-O10-C11 179°", "energy_above_the_lowest_kcal_per_mol": 0.00}
{"conformer": "2", "shape": "C2-C3-C4-C5 -1°; C4-C5-C6-C7 93°; C7-C8-C9-O10 163°; C8-C9-O10-C11 -67°", "energy_above_the_lowest_kcal_per_mol": 0.03}
{"conformer": "3", "shape": "C2-C3-C4-C5 122°; C4-C5-C6-C7 97°; C7-C8-C9-O10 153°; C8-C9-O10-C11 179°", "energy_above_the_lowest_kcal_per_mol": 0.38}
{"conformer": "4", "shape": "C2-C3-C4-C5 124°; C4-C5-C6-C7 29°; C7-C8-C9-O10 153°; C8-C9-O10-C11 179°", "energy_above_the_lowest_kcal_per_mol": 0.99}
{"conformer": "5", "shape": "C2-C3-C4-C5 122°; C4-C5-C6-C7 42°; C7-C8-C9-O10 163°; C8-C9-O10-C11 -66°", "energy_above_the_lowest_kcal_per_mol": 1.21}

C#CC/C=C\[C@@H]1C[C@@H]1COC

{"conformer": "1", "shape": "C2-C3-C4-C5 -140°; C4-C5-C6-C7 153°; C7-C8-C9-O10 -155°; C8-C9-O10-C11 178°", "energy_above_the_lowest_kcal_per_mol": 0.00}
{"conformer": "2", "shape": "C2-C3-C4-C5 118°; C4-C5-C6-C7 156°; C7-C8-C9-O10 -153°; C8-C9-O10-C11 179°", "energy_above_the_lowest_kcal_per_mol": 0.50}
{"conformer": "3", "shape": "C2-C3-C4-C5 107°; C4-C5-C6-C7 -46°; C7-C8-C9-O10 -151°; C8-C9-O10-C11 -180°", "energy_above_the_lowest_kcal_per_mol": 0.62}
{"conformer": "4", "shape": "C2-C3-C4-C5 -122°; C4-C5-C6-C7 148°; C7-C8-C9-O10 85°; C8-C9-O10-C11 178°", "energy_above_the_lowest_kcal_per_mol": 1.37}
{"conformer": "5", "shape": "C2-C3-C4-C5 -122°; C4-C5-C6-C7 -69°; C7-C8-C9-O10 -152°; C8-C9-O10-C11 -178°", "energy_above_the_lowest_kcal_per_mol": 1.39}

C#CC/C=C/[C@@H]1C[C@H]1OC(C)=O

{"conformer": "1", "shape": "C2-C3-C4-C5 1°; C4-C5-C6-C7 108°; C7-C8-O9-C10 163°; C8-O9-C10-C11 -179°", "energy_above_the_lowest_kcal_per_mol": 0.00}
{"conformer": "2", "shape": "C2-C3-C4-C5 0°; C4-C5-C6-C7 -20°; C7-C8-O9-C10 155°; C8-O9-C10-C11 179°", "energy_above_the_lowest_kcal_per_mol": 0.14}
{"conformer": "3", "shape": "C2-C3-C4-C5 122°; C4-C5-C6-C7 106°; C7-C8-O9-C10 161°; C8-O9-C10-C11 -178°", "energy_above_the_lowest_kcal_per_mol": 0.60}
{"conformer": "4", "shape": "C2-C3-C4-C5 -123°; C4-C5-C6-C7 107°; C7-C8-O9-C10 163°; C8-O9-C10-C11 -178°", "energy_above_the_lowest_kcal_per_mol": 0.94}
{"conformer": "5", "shape": "C2-C3-C4-C5 124°; C4-C5-C6-C7 -18°; C7-C8-O9-C10 -92°; C8-O9-C10-C11 180°", "energy_above_the_lowest_kcal_per_mol": 1.06}